Electron affinities of radicals, calculated (gas phase, 298.15 K, ±2 kJ/mol):

radical             anion                electron affinity (kJ/mol)
CCCNS(=O)(=O)[CH]N  CCCNS(=O)(=O)[CH-]N  140.6
CCCNS(=O)(=O)[CH]O  CCCNS(=O)(=O)[CH-]O  155.4
CCCNS(=O)(=O)C[NH]  CCCNS(=O)(=O)C[NH-]  210.7
CCC[N]S(=O)(=O)CN   CCC[N-]S(=O)(=O)CN   291.7
CCC[N]S(=O)(=O)CO   CCC[N-]S(=O)(=O)CO   310.6
CCCNS(=O)(=O)C[O]   CCCNS(=O)(=O)C[O-]   317.0